# Isomers (calculated, isolated molecules, 298.15 K, ±1.1 kJ/mol)

## C9H7F3O3

| isomer | enthalpy above the lowest of these (kJ/mol) |
| --- | --- |
| O=C1OC[C@H](c2ccco2)[C@@H]1C(F)(F)F | 10 |
| O=C1OC[C@H](c2ccco2)[C@H]1C(F)(F)F | 0 |

## C18H24N2OS2

| isomer | enthalpy above the lowest of these (kJ/mol) |
| --- | --- |
| O=C(C/C=N\[C@H]1CCCC[C@H]2CCSC[C@H]21)c1cc(S)ccn1 | 43 |
| O=C(C/C=N\[C@H]1CCCC[C@H]2CCSC[C@@H]21)c1cc(S)ccn1 | 35 |
| O=C(C/C=N/[C@H]1CCCC[C@H]2CCSC[C@H]21)c1cc(S)ccn1 | 16 |
| O=C(C/C=N/[C@H]1CCCC[C@@H]2CCSC[C@H]21)c1cc(S)ccn1 | 0 |

## C11H20O

| isomer | enthalpy above the lowest of these (kJ/mol) |
| --- | --- |
| O[C@H]1CC[C@@H]2CCCCC[C@@H]2C1 | 5 |
| O[C@H]1CC[C@H]2CCCCC[C@H]2C1 | 4 |
| O[C@H]1CC[C@H]2CCCCC[C@@H]2C1 | 4 |
| O[C@H]1CC[C@@H]2CCCCC[C@H]2C1 | 0 |

## C18H24

| isomer | enthalpy above the lowest of these (kJ/mol) |
| --- | --- |
| C=C[C@H](C[C@@H](C=C)C1CCC1)c1ccc(C)cc1 | 6 |
| C=C[C@@H](C[C@@H](C=C)C1CCC1)c1ccc(C)cc1 | 0 |